**Bond strengths of CC(=O)Nc1cc(-c2ccccc2)on1 (calculated, isolated molecules, 298.15 K, ±0.03 eV)**

bond	radicals formed	bond dissociation enthalpy (eV)
C-N	C[C]=O + [NH]c1cc(-c2ccccc2)on1	3.774
C-C	[CH3] + O=[C]Nc1cc(-c2ccccc2)on1	3.887
C-H	[CH2]C(=O)Nc1cc(-c2ccccc2)on1 + [H]	4.253
N-H	CC(=O)[N]c1cc(-c2ccccc2)on1 + [H]	4.438
C-H	CC(=O)Nc1cc(-c2c[c]ccc2)on1 + [H]	4.897
C-H	CC(=O)Nc1cc(-c2cc[c]cc2)on1 + [H]	4.902
C-H	CC(=O)Nc1cc(-c2[c]cccc2)on1 + [H]	4.911
C-N	CC([NH])=O + [c]1cc(-c2ccccc2)on1	5.046
C-H	CC(=O)Nc1[c]c(-c2ccccc2)on1 + [H]	5.280
C-C	CC(=O)Nc1c[c]on1 + [c]1ccccc1	5.497